## Calculated bond dissociation enthalpies (isolated molecules, 298.15 K, from a machine-learned potential, ±0.6 kcal/mol)

### CS(=O)CCCBr

bond: radicals formed; bond dissociation enthalpy (kcal/mol)
- C-H: [CH2]S(=O)CCCBr + hydrogen atom ([H]); 101.4
- C-H: CS(=O)CC[CH]Br + hydrogen atom ([H]); 99.0
- C-H: CS(=O)[CH]CCBr + hydrogen atom ([H]); 98.8
- C-H: CS(=O)C[CH]CBr + hydrogen atom ([H]); 95.4
- C-C: [CH2]CS(C)=O + [CH2]Br; 88.9
- C-C: [CH2]S(C)=O + [CH2]CBr; 88.1
- C-Br: [CH2]CCS(C)=O + bromine atom ([Br]); 71.7
- C-S: C[S]=O + [CH2]CCBr; 55.0
- C-S: methyl radical ([CH3]) + O=[S]CCCBr; 54.6

### CS(=O)CCCC1CC1

- C-H: CS(=O)CCCC1[CH]C1 + hydrogen atom ([H]); 108.9
- C-H: CS(=O)CCC[C]1CC1 + hydrogen atom ([H]); 106.2
- C-H: [CH2]S(=O)CCCC1CC1 + hydrogen atom ([H]); 101.2
- C-C: [CH2]CCS(C)=O + [CH]1CC1; 98.6
- C-H: CS(=O)[CH]CCC1CC1 + hydrogen atom ([H]); 98.0
- C-H: CS(=O)C[CH]CC1CC1 + hydrogen atom ([H]); 97.8
- C-H: CS(=O)CC[CH]C1CC1 + hydrogen atom ([H]); 97.3
- C-C: [CH2]S(C)=O + [CH2]CC1CC1; 89.9
- C-C: [CH2]CS(C)=O + [CH2]C1CC1; 85.3
- C-S: C[S]=O + [CH2]CCC1CC1; 54.6
- C-S: methyl radical ([CH3]) + O=[S]CCCC1CC1; 54.3

### CS(=O)CCCC=O

- C-H: [CH2]S(=O)CCCC=O + hydrogen atom ([H]); 101.8
- C-H: CS(=O)[CH]CCC=O + hydrogen atom ([H]); 98.3
- C-H: CS(=O)C[CH]CC=O + hydrogen atom ([H]); 96.9
- C-H: CS(=O)CC[CH]C=O + hydrogen atom ([H]); 91.8
- C-C: [CH2]S(C)=O + [CH2]CC=O; 90.4
- C-H: CS(=O)CCC[C]=O + hydrogen atom ([H]); 89.9
- C-C: [CH2]CCS(C)=O + formyl radical ([CH]=O); 84.6
- C-C: [CH2]CS(C)=O + [CH2]C=O; 82.2
- C-S: C[S]=O + [CH2]CCC=O; 55.2
- C-S: methyl radical ([CH3]) + O=CCCC[S]=O; 55.0

### CS(=O)CCCc1ccc(C(F)(F)F)cc1

- C-F: CS(=O)CCCc1ccc([C](F)F)cc1 + fluorine atom ([F]); 119.7
- C-H: CS(=O)CCCc1c[c]c(C(F)(F)F)cc1 + hydrogen atom ([H]); 113.8
- C-H: CS(=O)CCCc1[c]cc(C(F)(F)F)cc1 + hydrogen atom ([H]); 112.8
- C-C: CS(=O)CCCc1cc[c]cc1 + F[C](F)F; 111.3
- C-C: [CH2]CCS(C)=O + FC(F)(F)c1cc[c]cc1; 104.7
- C-H: [CH2]S(=O)CCCc1ccc(C(F)(F)F)cc1 + hydrogen atom ([H]); 101.4
- C-H: CS(=O)[CH]CCc1ccc(C(F)(F)F)cc1 + hydrogen atom ([H]); 98.7
- C-H: CS(=O)C[CH]Cc1ccc(C(F)(F)F)cc1 + hydrogen atom ([H]); 96.7
- C-C: [CH2]S(C)=O + [CH2]Cc1ccc(C(F)(F)F)cc1; 91.4
- C-H: CS(=O)CC[CH]c1ccc(C(F)(F)F)cc1 + hydrogen atom ([H]); 88.7
- C-C: [CH2]CS(C)=O + [CH2]c1ccc(C(F)(F)F)cc1; 77.3
- C-S: C[S]=O + [CH2]CCc1ccc(C(F)(F)F)cc1; 55.6
- C-S: methyl radical ([CH3]) + O=[S]CCCc1ccc(C(F)(F)F)cc1; 55.1

### CS(=O)CCCc1ccc(Cl)cc1

- C-H: CS(=O)CCCc1c[c]c(Cl)cc1 + hydrogen atom ([H]); 114.1
- C-H: CS(=O)CCCc1[c]cc(Cl)cc1 + hydrogen atom ([H]); 112.4
- C-C: [CH2]CCS(C)=O + Clc1cc[c]cc1; 104.7
- C-H: [CH2]S(=O)CCCc1ccc(Cl)cc1 + hydrogen atom ([H]); 101.6
- C-H: CS(=O)[CH]CCc1ccc(Cl)cc1 + hydrogen atom ([H]); 98.8
- C-Cl: CS(=O)CCCc1cc[c]cc1 + chlorine atom ([Cl]); 97.3
- C-H: CS(=O)C[CH]Cc1ccc(Cl)cc1 + hydrogen atom ([H]); 97.0
- C-C: [CH2]S(C)=O + [CH2]Cc1ccc(Cl)cc1; 91.3
- C-H: CS(=O)CC[CH]c1ccc(Cl)cc1 + hydrogen atom ([H]); 88.4
- C-C: [CH2]CS(C)=O + [CH2]c1ccc(Cl)cc1; 76.9
- C-S: C[S]=O + [CH2]CCc1ccc(Cl)cc1; 55.5
- C-S: methyl radical ([CH3]) + O=[S]CCCc1ccc(Cl)cc1; 55.0

### CS(=O)CCCc1ccc(N)cc1

- C-H: CS(=O)CCCc1c[c]c(N)cc1 + hydrogen atom ([H]); 113.0
- C-H: CS(=O)CCCc1[c]cc(N)cc1 + hydrogen atom ([H]); 112.1
- C-C: [CH2]CCS(C)=O + Nc1cc[c]cc1; 104.5
- C-N: CS(=O)CCCc1cc[c]cc1 + amino radical ([NH2]); 103.9
- C-H: [CH2]S(=O)CCCc1ccc(N)cc1 + hydrogen atom ([H]); 101.4
- C-H: CS(=O)[CH]CCc1ccc(N)cc1 + hydrogen atom ([H]); 98.7
- C-H: CS(=O)C[CH]Cc1ccc(N)cc1 + hydrogen atom ([H]); 97.0
- C-C: [CH2]S(C)=O + [CH2]Cc1ccc(N)cc1; 91.2
- N-H: CS(=O)CCCc1ccc([NH])cc1 + hydrogen atom ([H]); 89.9
- C-H: CS(=O)CC[CH]c1ccc(N)cc1 + hydrogen atom ([H]); 87.5
- C-C: [CH2]CS(C)=O + [CH2]c1ccc(N)cc1; 76.0
- C-S: C[S]=O + [CH2]CCc1ccc(N)cc1; 55.6
- C-S: methyl radical ([CH3]) + Nc1ccc(CCC[S]=O)cc1; 54.5

### CS(=O)CCCc1ccc([N+](=O)[O-])cc1

- C-H: CS(=O)CCCc1c[c]c([N+](=O)[O-])cc1 + hydrogen atom ([H]); 115.2
- C-H: CS(=O)CCCc1[c]cc([N+](=O)[O-])cc1 + hydrogen atom ([H]); 112.9
- C-C: [CH2]CCS(C)=O + O=[N+]([O-])c1cc[c]cc1; 105.3
- C-H: [CH2]S(=O)CCCc1ccc([N+](=O)[O-])cc1 + hydrogen atom ([H]); 102.1
- C-H: CS(=O)[CH]CCc1ccc([N+](=O)[O-])cc1 + hydrogen atom ([H]); 99.1
- C-H: CS(=O)C[CH]Cc1ccc([N+](=O)[O-])cc1 + hydrogen atom ([H]); 97.1
- C-C: [CH2]S(C)=O + [CH2]Cc1ccc([N+](=O)[O-])cc1; 91.5
- C-H: CS(=O)CC[CH]c1ccc([N+](=O)[O-])cc1 + hydrogen atom ([H]); 88.2
- C-C: [CH2]CS(C)=O + [CH2]c1ccc([N+](=O)[O-])cc1; 76.9
- C-N: CS(=O)CCCc1cc[c]cc1 + O=[N+][O-]; 74.6
- C-S: C[S]=O + [CH2]CCc1ccc([N+](=O)[O-])cc1; 55.7
- C-S: methyl radical ([CH3]) + O=[S]CCCc1ccc([N+](=O)[O-])cc1; 55.2

### CS(=O)CCCc1ccccc1

- C-H: CS(=O)CCCc1cc[c]cc1 + hydrogen atom ([H]); 112.8
- C-H: CS(=O)CCCc1c[c]ccc1 + hydrogen atom ([H]); 112.4
- C-H: CS(=O)CCCc1[c]cccc1 + hydrogen atom ([H]); 112.4
- C-C: [CH2]CCS(C)=O + phenyl radical ([c]1ccccc1); 103.7
- C-H: [CH2]S(=O)CCCc1ccccc1 + hydrogen atom ([H]); 101.5
- C-H: CS(=O)[CH]CCc1ccccc1 + hydrogen atom ([H]); 97.4
- C-H: CS(=O)C[CH]Cc1ccccc1 + hydrogen atom ([H]); 97.0
- C-C: [CH2]S(C)=O + [CH2]Cc1ccccc1; 91.1
- C-H: CS(=O)CC[CH]c1ccccc1 + hydrogen atom ([H]); 88.4
- C-C: [CH2]CS(C)=O + benzyl radical ([CH2]c1ccccc1); 76.9
- C-S: C[S]=O + [CH2]CCc1ccccc1; 55.3
- C-S: methyl radical ([CH3]) + O=[S]CCCc1ccccc1; 54.5